Bond strengths of O=C(C1CO1)[N+](=O)[O-] (calculated, isolated molecules, 298.15 K, some bonds left out, ±0.02 eV)

bond: radicals formed, bond dissociation enthalpy (eV)
- C-H: O=C(C1[CH]O1)[N+](=O)[O-] + [H], 4.548
- C-H: O=C([C]1CO1)[N+](=O)[O-] + [H], 4.116
- C-N: O=[C]C1CO1 + O=[N+][O-], 2.128